Reaction enthalpies from bond strengths, calculated (gas phase, 298.15 K, bond dissociation enthalpies in kJ/mol, ±2 kJ/mol)

C=CCC(F)Cc1ccc(N)cc1 + ammonia (N) -> C=CCN + Nc1ccc(CCF)cc1
Broken: C-C in C=CCC(F)Cc1ccc(N)cc1 324.8, N-H in ammonia (N) 448.6
Formed: C-N in C=CCN 297.2, C-H in Nc1ccc(CCF)cc1 417.9
ΔH = 773.4 - 715.1 = 58.3 kJ/mol

CC(=O)Nc1cscc1C(C)(C)C + hydrogen ([H][H]) -> methane (C) + CC(C)(C)c1cscc1NC=O
Broken: C-C in CC(=O)Nc1cscc1C(C)(C)C 369.6, H-H in hydrogen ([H][H]) 435.4
Formed: C-H in methane (C) 438.0, C-H in CC(C)(C)c1cscc1NC=O 394.6
ΔH = 805.0 - 832.6 = -27.6 kJ/mol

CC(N)(O)CC(=O)O + chloromethane (CCl) -> COC(=O)CC(C)(N)O + hydrogen chloride (Cl)
Broken: O-H in CC(N)(O)CC(=O)O 466.9, C-Cl in chloromethane (CCl) 349.7
Formed: O-C in COC(=O)CC(C)(N)O 375.9, H-Cl in hydrogen chloride (Cl) 431.1
ΔH = 816.6 - 807.0 = 9.6 kJ/mol

O=[N+]([O-])C=COP(=O)(O)O + hydrogen sulfide (S) -> O=P(O)(O)OC=CS + O=[NH+][O-]
Broken: C-N in O=[N+]([O-])C=COP(=O)(O)O 300.0, S-H in hydrogen sulfide (S) 380.5
Formed: C-S in O=P(O)(O)OC=CS 377.5, N-H in O=[NH+][O-] 294.5
ΔH = 680.5 - 672.0 = 8.5 kJ/mol

CC(C)(C)N1CCC(C(N)=O)CC1=O + hydrogen peroxide (OO) -> CC(C)(C)N1CCC(C(=O)O)CC1=O + hydroxylamine (NO)
Broken: C-N in CC(C)(C)N1CCC(C(N)=O)CC1=O 419.0, O-O in hydrogen peroxide (OO) 209.5
Formed: C-O in CC(C)(C)N1CCC(C(=O)O)CC1=O 458.7, N-O in hydroxylamine (NO) 265.9
ΔH = 628.5 - 724.6 = -96.1 kJ/mol

C[Si](C)(C)CC(=O)C(=O)CC(N)=O + hydrogen peroxide (OO) -> C[Si](C)(C)CC(=O)C(=O)O + NC(=O)CO
Broken: C-C in C[Si](C)(C)CC(=O)C(=O)CC(N)=O 342.8, O-O in hydrogen peroxide (OO) 209.5
Formed: C-O in C[Si](C)(C)CC(=O)C(=O)O 455.1, C-O in NC(=O)CO 385.9
ΔH = 552.3 - 841.0 = -288.7 kJ/mol